Computed bond dissociation enthalpy by substituent (isolated molecules, 298.15 K, machine-learned potential, ±0.5 kcal/mol)

substituent	molecule	product	bond dissociation enthalpy (kcal/mol)
aminomethyl	NCc1cccc(C(=O)OC[N+](=O)[O-])c1	NCc1cc[c]c(C(=O)OC[N+](=O)[O-])c1 + [H]	113.9
acetyl	CC(=O)c1cccc(C(=O)OC[N+](=O)[O-])c1	CC(=O)c1cc[c]c(C(=O)OC[N+](=O)[O-])c1 + [H]	114.0
formyl	O=Cc1cccc(C(=O)OC[N+](=O)[O-])c1	O=Cc1cc[c]c(C(=O)OC[N+](=O)[O-])c1 + [H]	114.0
methyl	Cc1cccc(C(=O)OC[N+](=O)[O-])c1	Cc1cc[c]c(C(=O)OC[N+](=O)[O-])c1 + [H]	114.1
carbamoyl	NC(=O)c1cccc(C(=O)OC[N+](=O)[O-])c1	NC(=O)c1cc[c]c(C(=O)OC[N+](=O)[O-])c1 + [H]	114.1
ethynyl	C#Cc1cccc(C(=O)OC[N+](=O)[O-])c1	C#Cc1cc[c]c(C(=O)OC[N+](=O)[O-])c1 + [H]	114.3
methylthio	CSc1cccc(C(=O)OC[N+](=O)[O-])c1	CSc1cc[c]c(C(=O)OC[N+](=O)[O-])c1 + [H]	114.5
bromo	O=C(OC[N+](=O)[O-])c1cccc(Br)c1	O=C(OC[N+](=O)[O-])c1[c]ccc(Br)c1 + [H]	114.6
methylsulfonyl	CS(=O)(=O)c1cccc(C(=O)OC[N+](=O)[O-])c1	CS(=O)(=O)c1cc[c]c(C(=O)OC[N+](=O)[O-])c1 + [H]	114.6
amino	Nc1cccc(C(=O)OC[N+](=O)[O-])c1	Nc1cc[c]c(C(=O)OC[N+](=O)[O-])c1 + [H]	114.8
hydroxy	O=C(OC[N+](=O)[O-])c1cccc(O)c1	O=C(OC[N+](=O)[O-])c1[c]ccc(O)c1 + [H]	114.8
dimethylamino	CN(C)c1cccc(C(=O)OC[N+](=O)[O-])c1	CN(C)c1cc[c]c(C(=O)OC[N+](=O)[O-])c1 + [H]	114.9

substituent	molecule	product	bond dissociation enthalpy (kcal/mol)
2-furyl	CC(=O)BCc1ccco1	CC(=O)B[CH]c1ccco1 + [H]	75.9
4-fluorophenyl	CC(=O)BCc1ccc(F)cc1	CC(=O)B[CH]c1ccc(F)cc1 + [H]	80.8
fluoro	CC(=O)BCF	CC(=O)B[CH]F + [H]	85.2
isopropyl	CC(=O)BCC(C)C	CC(=O)B[CH]C(C)C + [H]	89.5
methoxymethyl	COCCBC(C)=O	COC[CH]BC(C)=O + [H]	92.3
H	CBC(C)=O	[CH2]BC(C)=O + [H]	94.5

substituent	molecule	product	bond dissociation enthalpy (kcal/mol)
dimethylamino	CN(C)c1nccc(C(N)=O)n1	CN(C)c1n[c]cc(C(N)=O)n1 + [H]	106.3
trimethylsilyl	C[Si](C)(C)c1nccc(C(N)=O)n1	C[Si](C)(C)c1n[c]cc(C(N)=O)n1 + [H]	106.5
vinyl	C=Cc1nccc(C(N)=O)n1	C=Cc1n[c]cc(C(N)=O)n1 + [H]	106.9
propargyl	C#CCc1nccc(C(N)=O)n1	C#CCc1n[c]cc(C(N)=O)n1 + [H]	107.0
amino	NC(=O)c1ccnc(N)n1	NC(=O)c1c[c]nc(N)n1 + [H]	107.1
acetamido	CC(=O)Nc1nccc(C(N)=O)n1	CC(=O)Nc1n[c]cc(C(N)=O)n1 + [H]	107.6
mercapto	NC(=O)c1ccnc(S)n1	NC(=O)c1c[c]nc(S)n1 + [H]	107.7
acetyl	CC(=O)c1nccc(C(N)=O)n1	CC(=O)c1n[c]cc(C(N)=O)n1 + [H]	107.8
carbamoyl	NC(=O)c1ccnc(C(N)=O)n1	NC(=O)c1c[c]nc(C(N)=O)n1 + [H]	108.2
hydroxy	NC(=O)c1ccnc(O)n1	NC(=O)c1c[c]nc(O)n1 + [H]	108.2
fluoro	NC(=O)c1ccnc(F)n1	NC(=O)c1c[c]nc(F)n1 + [H]	108.8
methylsulfonyl	CS(=O)(=O)c1nccc(C(N)=O)n1	CS(=O)(=O)c1n[c]cc(C(N)=O)n1 + [H]	108.9